Bond dissociation enthalpy by substituent (computed, gas phase, 298.15 K, ±2 kJ/mol):

| substituent | molecule | product | bond dissociation enthalpy (kJ/mol) |
| --- | --- | --- | --- |
| hydroxymethyl | OCc1cocc1-c1ccccc1 | OCc1[c]occ1-c1ccccc1 + [H] | 500 |
| methyl | Cc1cocc1-c1ccccc1 | Cc1[c]occ1-c1ccccc1 + [H] | 501 |
| vinyl | C=Cc1cocc1-c1ccccc1 | C=Cc1[c]occ1-c1ccccc1 + [H] | 501 |
| H | c1ccc(-c2ccoc2)cc1 | [c]1cc(-c2ccccc2)co1 + [H] | 501 |
| phenyl | c1ccc(-c2cocc2-c2ccccc2)cc1 | [c]1occ(-c2ccccc2)c1-c1ccccc1 + [H] | 501 |
| methylthio | CSc1cocc1-c1ccccc1 | CSc1[c]occ1-c1ccccc1 + [H] | 504 |
| acetoxy | CC(=O)Oc1cocc1-c1ccccc1 | CC(=O)Oc1[c]occ1-c1ccccc1 + [H] | 506 |
| nitro | O=[N+]([O-])c1cocc1-c1ccccc1 | O=[N+]([O-])c1[c]occ1-c1ccccc1 + [H] | 510 |